Electron affinities of radicals (computed, isolated molecules, 298.15 K, machine-learned potential, ±2 kJ/mol)

| radical | anion | electron affinity (kJ/mol) |
| --- | --- | --- |
| [CH2]C(=O)NC1CN(C(=O)O)CCO1 | [CH2-]C(=O)NC1CN(C(=O)O)CCO1 | 181.7 |
| CC(=O)[N]C1CN(C(=O)O)CCO1 | CC(=O)[N-]C1CN(C(=O)O)CCO1 | 300.0 |
| CC(=O)NC1CN(C([O])=O)CCO1 | CC(=O)NC1CN(C(=O)[O-])CCO1 | 391.8 |